**Enthalpies of isomers (calculated, isolated molecules, 298.15 K)**

**C3H8S2Si (±0.3 kcal/mol)**

| isomer | enthalpy above the lowest of these (kcal/mol) |
| --- | --- |
| [SiH3][C@@H]1CSCS1 | 0.0 |
| CSC(=S)C[SiH3] | 1.3 |

**C6H11NS (±0.18 kcal/mol)**

| isomer | enthalpy above the lowest of these (kcal/mol) |
| --- | --- |
| C=CC/N=C/CSC | 0.0 |
| C=CC/N=C\CSC | 3.9 |

**C9H11NO3S (±0.6 kcal/mol)**

| isomer | enthalpy above the lowest of these (kcal/mol) |
| --- | --- |
| CNC(=O)c1cccc(S(C)(=O)=O)c1 | 0.0 |
| O=S(=O)(c1ccccn1)[C@@H]1CCCO1 | 25.7 |

**C17H20O (±0.3 kcal/mol)**

| isomer | enthalpy above the lowest of these (kcal/mol) |
| --- | --- |
| C#C[C@@H]1CCC[C@H]1C(=O)C[C@@H](C)c1ccccc1 | 0.0 |
| C#C[C@@H]1CCC[C@H]1C(=O)C[C@H](C)c1ccccc1 | 1.0 |
| C#C[C@@H]1CCC[C@@H]1C(=O)C[C@@H](C)c1ccccc1 | 1.5 |
| C#C[C@@H]1CCC[C@@H]1C(=O)C[C@H](C)c1ccccc1 | 1.8 |

**C8H16BrOP (±0.5 kcal/mol)**

| isomer | enthalpy above the lowest of these (kcal/mol) |
| --- | --- |
| CC(=O)C[C@@H](Br)CCP(C)C | 0.0 |
| CP(C)[C@@H](Br)[C@H]1CCCOC1 | 9.2 |

**C9H12FNS (±0.5 kcal/mol)**

| isomer | enthalpy above the lowest of these (kcal/mol) |
| --- | --- |
| Nc1ccc(CSCCF)cc1 | 0.0 |
| NCCSCc1ccc(F)cc1 | 4.2 |
| Cc1ccc(N(C)CS)c(F)c1 | 11.4 |